# Calculated reaction enthalpies from bond strengths (gas phase, 298.15 K, bond dissociation enthalpies in kJ/mol, ±2 kJ/mol)

N=C(COC(F)(F)F)c1ccco1 + O → ON=C(COC(F)(F)F)c1ccco1 + [H][H]: ΔH 186 kJ/mol
  broken: N-H in N=C(COC(F)(F)F)c1ccco1 401, O-H in O 496
  formed: N-O in ON=C(COC(F)(F)F)c1ccco1 276, H-H in [H][H] 435

N=C(C[SiH3])c1ccc(F)cc1 + S → [SiH3]CS + N=Cc1ccc(F)cc1: ΔH 34 kJ/mol
  broken: C-C in N=C(C[SiH3])c1ccc(F)cc1 361, S-H in S 380
  formed: C-S in [SiH3]CS 301, C-H in N=Cc1ccc(F)cc1 406